Calculated acidities (isolated molecules, 298.15 K, ±0.5 kcal/mol):

**Cc1nc2ccc(C(N)=O)cc2[nH]1**

ion formed: atom; deprotonation enthalpy (kcal/mol)
Cc1nc2ccc(C(N)=O)cc2[n-]1: N; 335.1
Cc1nc2ccc(C([NH-])=O)cc2[nH]1: N; 354.8

**C=COC(C=C)CCO**

C=COC(C=C)CC[O-]: O; 367.8

**C[Si](C)(C)CC(O)C#N**

C[Si](C)(C)C[C-](O)C#N: C; 373.0